## Calculated electron affinities of radicals (isolated molecules, 298.15 K, ±0.4 kcal/mol)

radical,anion,electron affinity (kcal/mol)
CC(=N)[O],CC(=N)[O-],63.0